# Calculated reaction enthalpies from bond strengths (gas phase, 298.15 K, bond dissociation enthalpies in kcal/mol, from a machine-learned potential, ±0.4 kcal/mol)

C=C(C)CC(C)=O + N (ammonia) -> CN (methylamine) + C=C(C)CC=O: ΔH 18.3 kcal/mol
  broken: C-C in C=C(C)CC(C)=O 84.2, N-H in N (ammonia) 107.2
  formed: C-N in CN (methylamine) 84.2, C-H in C=C(C)CC=O 88.9

C=C(C)CCl + [H][H] (hydrogen) -> Cl (hydrogen chloride) + C=C(C)C (isobutene): ΔH -16.6 kcal/mol
  broken: Cl-C in C=C(C)CCl 71.3, H-H in [H][H] (hydrogen) 104.1
  formed: Cl-H in Cl (hydrogen chloride) 103.0, C-H in C=C(C)C (isobutene) 89.0

C=C(C)F + Br (hydrogen bromide) -> CBr (bromomethane) + C=CF: ΔH 11.1 kcal/mol
  broken: C-C in C=C(C)F 106.5, Br-H in Br (hydrogen bromide) 87.2
  formed: C-Br in CBr (bromomethane) 70.2, C-H in C=CF 112.4

C=C(C)N + O (water) -> NO (hydroxylamine) + C=CC (propene): ΔH 48.4 kcal/mol
  broken: N-C in C=C(C)N 101.0, O-H in O (water) 118.6
  formed: N-O in NO (hydroxylamine) 63.6, C-H in C=CC (propene) 107.6

C=C(C)OC + F (hydrogen fluoride) -> C=C(CF)OC + [H][H] (hydrogen): ΔH 23.7 kcal/mol
  broken: C-H in C=C(C)OC 91.4, F-H in F (hydrogen fluoride) 136.3
  formed: C-F in C=C(CF)OC 99.9, H-H in [H][H] (hydrogen) 104.1